Reaction enthalpies from bond strengths (calculated, isolated molecules, 298.15 K, bond dissociation enthalpies in kJ/mol, ±1.9 kJ/mol)

Fc1nc(Cl)no1 + hydrogen bromide, Br -> Clc1noc(Br)n1 + hydrogen fluoride, F
Broken: C-F in Fc1nc(Cl)no1 547.5, Br-H in hydrogen bromide, Br 364.7
Formed: C-Br in Clc1noc(Br)n1 351.3, F-H in hydrogen fluoride, F 570.3
ΔH = 912.2 - 921.6 = -9.4 kJ/mol